# Calculated conformers of O=N[C@@H](CC(=O)O)Cc1ccc([N+](=O)[O-])cc1 (gas phase, atoms numbered as in the SMILES, hydrogens last, machine-learned potential, ±0.1 kcal/mol)

conformer	shape	relative energy (kcal/mol)
1	O1-N2-C3-C4 -1°; N2-C3-C4-C5 -172°; C3-C4-C5-O6 -100°; C4-C5-O7-H21 -178°; N2-C3-C8-C9 -66°	0.00
2	O1-N2-C3-C4 131°; N2-C3-C4-C5 -172°; C3-C4-C5-O6 4°; C4-C5-O7-H21 -179°; N2-C3-C8-C9 75°	0.48
3	O1-N2-C3-C4 153°; N2-C3-C4-C5 -67°; C3-C4-C5-O6 -8°; C4-C5-O7-H21 180°; N2-C3-C8-C9 177°	0.65
4	O1-N2-C3-C4 100°; N2-C3-C4-C5 -179°; C3-C4-C5-O6 4°; C4-C5-O7-H21 -179°; N2-C3-C8-C9 -78°	0.78
5	O1-N2-C3-C4 140°; N2-C3-C4-C5 55°; C3-C4-C5-O6 59°; C4-C5-O7-H21 -179°; N2-C3-C8-C9 -180°	0.92